Reaction thermochemistry, calculated (isolated molecules, 298.15 K, machine-learned potential, ±0.7 kcal/mol)

{"reaction": "C#Cc1cccc(C=O)c1N + chlorine (ClCl) -> C#Cc1c(Cl)ccc(C=O)c1N + hydrogen chloride (Cl)", "reaction_enthalpy_kcal_per_mol": -28.6, "gibbs_energy_of_reaction_kcal_per_mol": -28.0}
{"reaction": "C#Cc1cccc(C=O)c1N + hydrogen ([H][H]) -> C=Cc1cccc(C=O)c1N", "reaction_enthalpy_kcal_per_mol": -38.1, "gibbs_energy_of_reaction_kcal_per_mol": -28.8}
{"reaction": "C#Cc1cccc(C=O)c1N + hydrogen peroxide (OO) -> C#Cc1cccc(C(=O)O)c1N + water (O)", "reaction_enthalpy_kcal_per_mol": -85.9, "gibbs_energy_of_reaction_kcal_per_mol": -84.8}
{"reaction": "C#Cc1cccc(C=O)c1N + methane (C) -> C#Cc1cccc(C)c1N + formaldehyde (C=O)", "reaction_enthalpy_kcal_per_mol": 16.7, "gibbs_energy_of_reaction_kcal_per_mol": 15.3}
{"reaction": "C#Cc1cccc(CN)c1S + nitric acid (O[N+](=O)[O-]) -> C#Cc1ccc([N+](=O)[O-])c(CN)c1S + water (O)", "reaction_enthalpy_kcal_per_mol": -27.4, "gibbs_energy_of_reaction_kcal_per_mol": -25.3}
{"reaction": "C#Cc1cccc(CN)c1S + hydrogen ([H][H]) -> C=Cc1cccc(CN)c1S", "reaction_enthalpy_kcal_per_mol": -40.5, "gibbs_energy_of_reaction_kcal_per_mol": -31.1}
{"reaction": "C#Cc1cccc(CN)c1S + chlorine (ClCl) -> C#Cc1ccc(Cl)c(CN)c1S + hydrogen chloride (Cl)", "reaction_enthalpy_kcal_per_mol": -28.7, "gibbs_energy_of_reaction_kcal_per_mol": -28.3}
{"reaction": "C#Cc1cccc(CN)c1S + nitric acid (O[N+](=O)[O-]) -> C#Cc1c([N+](=O)[O-])ccc(CN)c1S + water (O)", "reaction_enthalpy_kcal_per_mol": -24.8, "gibbs_energy_of_reaction_kcal_per_mol": -23.0}